Conformers (calculated, gas phase, atoms numbered as in the SMILES, hydrogens last, machine-learned potential, ±0.1 kcal/mol):

O=C(Nc1nnno1)c1ncc(OCCl)[nH]1:

conformer: shape | relative energy (kcal/mol)
- 1: O1-C2-N3-C4 0°; C2-N3-C4-N5 178°; O1-C2-C9-N10 -180°; C11-C12-O13-C14 3°; C12-O13-C14-Cl15 -74° | 0.00
- 2: O1-C2-N3-C4 -1°; C2-N3-C4-N5 -179°; O1-C2-C9-N10 179°; C11-C12-O13-C14 -101°; C12-O13-C14-Cl15 -76° | 0.88
- 3: O1-C2-N3-C4 1°; C2-N3-C4-N5 -1°; O1-C2-C9-N10 -180°; C11-C12-O13-C14 3°; C12-O13-C14-Cl15 -74° | 1.53
- 4: O1-C2-N3-C4 -1°; C2-N3-C4-N5 1°; O1-C2-C9-N10 179°; C11-C12-O13-C14 -100°; C12-O13-C14-Cl15 -76° | 2.43
- 5: O1-C2-N3-C4 0°; C2-N3-C4-N5 -180°; O1-C2-C9-N10 -180°; C11-C12-O13-C14 0°; C12-O13-C14-Cl15 -179° | 2.72

C1=C(c2cccs2)[C@H]1C1CC1:

- 1: C1-C2-C3-C4 -178°; C2-C8-C9-C10 -71° | 0.00
- 2: C1-C2-C3-C4 176°; C2-C8-C9-C10 176° | 0.23
- 3: C1-C2-C3-C4 -3°; C2-C8-C9-C10 179° | 0.88